Reaction energies (calculated, gas phase, 298.15 K, machine-learned potential, ±0.8 kcal/mol):

{"reaction": "NCOC(=O)c1cccc(C(=O)O)c1 + ClCl -> NC(Cl)OC(=O)c1cccc(C(=O)O)c1 + Cl", "heat_of_reaction_kcal_per_mol": -29.9, "delta_g_kcal_per_mol": -28.9}
{"reaction": "NCOC(=O)c1cccc(C(=O)O)c1 + CN -> CNC(=O)c1cccc(C(=O)OCN)c1 + O", "heat_of_reaction_kcal_per_mol": -6.2, "delta_g_kcal_per_mol": -5.5}
{"reaction": "COc1ccc(F)o1 + O[N+](=O)[O-] -> COc1oc(F)cc1[N+](=O)[O-] + O", "heat_of_reaction_kcal_per_mol": -25.1, "delta_g_kcal_per_mol": -24.1}
{"reaction": "COc1ccc(F)o1 + ClCl -> COc1cc(Cl)c(F)o1 + Cl", "heat_of_reaction_kcal_per_mol": -24.4, "delta_g_kcal_per_mol": -24.1}
{"reaction": "C#Cc1c[nH]c2cc(S(C)(=O)=O)ccc12 + ClCl -> C#Cc1c[nH]c2cc(S(=O)(=O)CCl)ccc12 + Cl", "heat_of_reaction_kcal_per_mol": -23.5, "delta_g_kcal_per_mol": -22.7}
{"reaction": "C#Cc1c[nH]c2cc(S(C)(=O)=O)ccc12 + C -> C#C + Cc1c[nH]c2cc(S(C)(=O)=O)ccc12", "heat_of_reaction_kcal_per_mol": 8.6, "delta_g_kcal_per_mol": 8.2}
{"reaction": "C=CC(=O)NC(=O)CC(C)(OC)c1cc[nH]n1 + O -> C=CC(=O)O + COC(C)(CC(N)=O)c1cc[nH]n1", "heat_of_reaction_kcal_per_mol": -2.7, "delta_g_kcal_per_mol": -4.5}
{"reaction": "C=CC(=O)NC(=O)CC(C)(OC)c1cc[nH]n1 + O[N+](=O)[O-] -> C=CC(=O)NC(=O)CC(C)(OC)c1n[nH]cc1[N+](=O)[O-] + O", "heat_of_reaction_kcal_per_mol": -24.2, "delta_g_kcal_per_mol": -22.5}
{"reaction": "CS(=O)C(=O)CCC(=O)CCl + C -> CCCC(=O)CCl + CS(=O)C=O", "heat_of_reaction_kcal_per_mol": 14.6, "delta_g_kcal_per_mol": 11.4}
{"reaction": "CS(=O)C(=O)CCC(=O)CCl + C -> CC(=O)CCC(=O)S(C)=O + CCl", "heat_of_reaction_kcal_per_mol": 0.5, "delta_g_kcal_per_mol": -1.3}
{"reaction": "CCOS(=O)(=O)OC + O -> CCOS(=O)(=O)O + CO", "heat_of_reaction_kcal_per_mol": 5.2, "delta_g_kcal_per_mol": 3.8}
{"reaction": "CCOS(=O)(=O)OC + C -> CC + COS(=O)(=O)OC", "heat_of_reaction_kcal_per_mol": 5.8, "delta_g_kcal_per_mol": 5.2}
{"reaction": "COCC1C=CC(C(C)C)C=C1 + Cl -> COCC1C=CC(C(C)C)C(Cl)C1", "heat_of_reaction_kcal_per_mol": -14.3, "delta_g_kcal_per_mol": -3.5}
{"reaction": "COCC1C=CC(C(C)C)C=C1 + Cl -> COCC1C=CC(C(C)C)CC1Cl", "heat_of_reaction_kcal_per_mol": -14.0, "delta_g_kcal_per_mol": -2.7}
{"reaction": "NCc1cccc(NC(=O)C[N+](=O)[O-])c1 + O[N+](=O)[O-] -> NCc1ccc([N+](=O)[O-])c(NC(=O)C[N+](=O)[O-])c1 + O", "heat_of_reaction_kcal_per_mol": -27.4, "delta_g_kcal_per_mol": -25.6}
{"reaction": "NCc1cccc(NC(=O)C[N+](=O)[O-])c1 + C -> CN + Cc1cccc(NC(=O)C[N+](=O)[O-])c1", "heat_of_reaction_kcal_per_mol": 4.2, "delta_g_kcal_per_mol": 1.8}